Heats of reaction, calculated (gas phase, 298.15 K, from a machine-learned potential, ±3 kJ/mol)

reaction                                                      reaction enthalpy (kJ/mol)
CNc1cnnn1C#N + O -> CNc1cnnn1C(N)=O                           -175
CNc1cnnn1C#N + ClCl -> CNc1c(Cl)nnn1C#N + Cl                  -99
CNc1cnnnc1 + O[N+](=O)[O-] -> CNc1cnnnc1[N+](=O)[O-] + O      -116
CNc1cnnnc1 + ClCl -> ClCNc1cnnnc1 + Cl                        -125
CNc1cnoc1 + ClCl -> ClCNc1cnoc1 + Cl                          -128
CNc1cnoc1 + O[N+](=O)[O-] -> CNc1cnoc1[N+](=O)[O-] + O        -112
CNc1cnon1 + O[N+](=O)[O-] -> CNc1nonc1[N+](=O)[O-] + O        -94
CNc1cnon1 + ClCl -> CNc1nonc1Cl + Cl                          -109
CNc1cnsc1C + ClCl -> CNc1cnsc1CCl + Cl                        -116
CNc1cnsc1C + ClCl -> Cc1sncc1NCCl + Cl                        -136
CNc1coc(CO)n1 + ClCl -> OCc1nc(NCCl)co1 + Cl                  -133
CNc1coc(CO)n1 + ClCl -> CNc1nc(CO)oc1Cl + Cl                  -101
CNc1coc(F)c1 + O[N+](=O)[O-] -> CNc1cc(F)oc1[N+](=O)[O-] + O  -134
CNc1coc(F)c1 + ClCl -> Fc1cc(NCCl)co1 + Cl                    -115
CNc1coc(OC)c1 + ClCl -> CNc1coc(OCCl)c1 + Cl                  -122
CNc1coc(OC)c1 + ClCl -> CNc1cc(OC)oc1Cl + Cl                  -107